Electron affinities of radicals, computed (gas phase, 298.15 K, ±2 kJ/mol)

| radical | anion | electron affinity (kJ/mol) |
| --- | --- | --- |
| [O]Nc1ccsn1 | [O-]Nc1ccsn1 | 117 |
| N#Cc1ccc(N2C=C[N]C=C2)cc1 | N#Cc1ccc(N2C=C[N-]C=C2)cc1 | 154 |
| O[N]c1ccsn1 | O[N-]c1ccsn1 | 169 |
| [CH2]C(=O)NCNC(=O)OCO | [CH2-]C(=O)NCNC(=O)OCO | 198 |
| CC([CH]S(N)(=O)=O)c1coc2c1CCC2 | CC([CH-]S(N)(=O)=O)c1coc2c1CCC2 | 200 |
| [CH2]C(=O)Nc1cccc(CC(C)=O)c1 | [CH2-]C(=O)Nc1cccc(CC(C)=O)c1 | 206 |
| [CH2]C(=O)OC(CC#N)CN(C)C | [CH2-]C(=O)OC(CC#N)CN(C)C | 209 |
| [CH2]C(=O)Cc1cccc(NC(C)=O)c1 | [CH2-]C(=O)Cc1cccc(NC(C)=O)c1 | 214 |
| CC(=O)[CH]c1cccc(NC(C)=O)c1 | CC(=O)[CH-]c1cccc(NC(C)=O)c1 | 222 |
| CCc1cccc2cc([S])[nH]c12 | CCc1cccc2cc([S-])[nH]c12 | 228 |
| C#CCC#C[CH]S(C)(=O)=O | C#CCC#C[CH-]S(C)(=O)=O | 231 |
| C#CCC#CCS([CH2])(=O)=O | C#CCC#CCS([CH2-])(=O)=O | 233 |
| C1=C(C2CC2)N=C(c2ccccc2)[N]1 | c1ccc(-c2nc(C3CC3)c[n-]2)cc1 | 240 |
| CCc1cccc2c1[N]C(S)=C2 | CCc1cccc2cc(S)[n-]c12 | 250 |
| CC(=O)Cc1cccc([N]C(C)=O)c1 | CC(=O)Cc1cccc([N-]C(C)=O)c1 | 279 |
| CC[Si](CCl)(c1cnnnc1S)C([O])CO | CC[Si](CCl)(c1cnnnc1S)C([O-])CO | 295 |
| N#Cc1ccc([CH]C(=O)SCOC(F)(F)F)cc1 | N#Cc1ccc([CH-]C(=O)SCOC(F)(F)F)cc1 | 311 |
| CC(CS([NH])(=O)=O)c1coc2c1CCC2 | CC(CS([NH-])(=O)=O)c1coc2c1CCC2 | 318 |
| CC(=O)[N]CNC(=O)OCO | CC(=O)[N-]CNC(=O)OCO | 319 |
| FC(F)(F)C1=NC(Cc2ccccc2)=C[N]1 | FC(F)(F)c1nc(Cc2ccccc2)c[n-]1 | 322 |
| CC(=O)NC[N]C(=O)OCO | CC(=O)NC[N-]C(=O)OCO | 337 |
| [C]#CCC#CCS(C)(=O)=O | [C-]#CCC#CCS(C)(=O)=O | 342 |
| CC[Si](CCl)(c1cnnnc1[S])C(O)CO | CC[Si](CCl)(c1cnnnc1[S-])C(O)CO | 398 |